Electron affinities of radicals (computed, gas phase, 298.15 K, from a machine-learned potential, ±0.5 kcal/mol)

{"radical": "CCC(C)(C)C([NH])=O", "anion": "CCC(C)(C)C([NH-])=O", "electron_affinity_kcal_per_mol": 66.4}
{"radical": "O=C[C]1CCC(=O)C(Cl)C1", "anion": "O=C[C-]1CCC(=O)C(Cl)C1", "electron_affinity_kcal_per_mol": 53.1}
{"radical": "O=CC1C[CH]C(=O)C(Cl)C1", "anion": "O=CC1C[CH-]C(=O)C(Cl)C1", "electron_affinity_kcal_per_mol": 51.8}
{"radical": "O=CC1CCC(=O)[C](Cl)C1", "anion": "O=CC1CCC(=O)[C-](Cl)C1", "electron_affinity_kcal_per_mol": 50.7}